Calculated torsional energies (isolated molecules, the rest relaxed at each angle, atoms numbered as in the SMILES, hydrogens last, from a machine-learned potential, ±0.1 kcal/mol)

Cc1cccc(-c2ccc(C(F)(F)F)cc2)c1:

C9-C10-C11-F12 angle (degrees): energy (kcal/mol)
0: 0.0
60: 0.0
120: 0.0
180: 0.0
240: 0.0
300: 0.0

C=CC[C@@H]1C=CC2=CC=C[C@@H]21:

C1-C2-C3-C4 angle (degrees): energy (kcal/mol)
0: 0.9
60: 3.0
120: 0.0
180: 2.3
240: 0.2
300: 2.0